## Computed enthalpies of isomers of C7H10OSSi (gas phase, 298.15 K, ±1.9 kJ/mol)

isomer: relative enthalpy (kJ/mol)
c1csc(C[SiH2][C@@H]2CO2)c1: 219
SCO[SiH2]c1ccccc1: 0